Computed reaction enthalpies from bond strengths (gas phase, 298.15 K, bond dissociation enthalpies in kJ/mol, ±1.9 kJ/mol):

O=Cc1ccoc1 + N (ammonia) -> NC=O (formamide) + c1ccoc1 (furan): ΔH -26 kJ/mol
  broken: C-C in O=Cc1ccoc1 443, N-H in N (ammonia) 449
  formed: C-N in NC=O (formamide) 416, C-H in c1ccoc1 (furan) 502